Weakest bonds of unstable molecules, computed (gas phase, 298.15 K, ±0.5 kcal/mol)

molecule                             weakest bond  bond dissociation enthalpy (kcal/mol)
CC(C)C(=O)OO                         O-O           46.0
COOCC(=O)OCC=O                       O-O           40.6
NCc1ccc(O[N+](=O)[O-])cc1            N-O           17.0
N#Cc1cccnc1OO                        O-O           31.2
CCC(C)OO                             O-O           45.0
CS(=O)(=O)C1CC(=O)N([N+](=O)[O-])C1  N-N           44.6
CC(CCCO)C(=O)OO                      O-O           45.7